# Computed geometry (gas phase, Å, at the energy minimum)

## C=C/C=C\C=N\Br, C5H6BrN

Rotational constants (GHz): 6.725, 0.523, 0.485

13
C5H6BrN
C 1.5500 -1.5258 -1.4722
C 0.9129 -0.6328 -0.7036
C -0.4738 -0.8012 -0.3119
C -1.2057 0.0348 0.4528
C -0.7108 1.2751 1.0216
N -1.5247 1.9734 1.7270
Br -0.7456 3.5553 2.3968
H 1.0447 -2.4123 -1.8317
H 2.5823 -1.3893 -1.7560
H 1.4490 0.2428 -0.3627
H -0.9580 -1.6985 -0.6797
H -2.2362 -0.2030 0.6772
H 0.3158 1.5816 0.8425

## C=C/C=C/C=N/C=C, C7H9N

Rotational constants (GHz): 20.454, 0.601, 0.584

17
C7H9N
C 1.6568 -3.2964 1.7959
C 1.5255 -1.9741 1.6262
C 0.6115 -1.3837 0.6716
C 0.4713 -0.0564 0.4888
C -0.4499 0.4938 -0.4777
N -0.5754 1.7617 -0.6392
C -1.4943 2.1779 -1.6037
C -1.7033 3.4751 -1.8445
H 1.0688 -3.9931 1.2134
H 2.3489 -3.7070 2.5152
H 2.1230 -1.2919 2.2194
H 0.0126 -2.0653 0.0751
H 1.0521 0.6514 1.0671
H -1.0382 -0.2178 -1.0687
H -2.0364 1.4106 -2.1558
H -1.1590 4.2255 -1.2905
H -2.4141 3.7896 -2.5926

## C=C/C=C/C=N\C=C, C7H9N

Rotational constants (GHz): 10.215, 0.689, 0.645

17
C7H9N
C -2.9333 -0.0802 2.5765
C -1.9738 0.3674 1.7560
C -1.1394 -0.5111 0.9636
C -0.1664 -0.0848 0.1348
C 0.6262 -1.0378 -0.6268
N 1.5893 -0.8295 -1.4540
C 2.0177 0.4715 -1.7267
C 3.0074 0.6734 -2.6019
H -3.1257 -1.1398 2.6804
H -3.5411 0.5972 3.1569
H -1.7951 1.4324 1.6652
H -1.3218 -1.5777 1.0554
H 0.0174 0.9769 0.0422
H 0.3584 -2.0808 -0.4695
H 1.5546 1.3185 -1.2300
H 3.4724 -0.1668 -3.0963
H 3.3532 1.6710 -2.8257